Computed positions (Å), relaxed molecules. Atoms in no particular order

atom,x (Å),y (Å),z (Å)
H1,1.619,0.641,0.583
H2,-0.375,-0.601,1.481
C3,1.891,-1.420,0.297
H4,-0.754,1.819,0.988
O5,1.247,0.093,-1.376
F6,1.340,-2.489,-0.280
F7,3.152,-1.338,-0.117
H8,-3.024,1.940,-0.063
H9,-2.844,0.211,-0.662
C10,-1.047,1.033,0.299
C11,1.121,-0.145,0.001
H12,0.473,0.592,-1.660
O13,-1.200,1.505,-1.054
C14,-0.331,-0.278,0.440
F15,1.914,-1.645,1.620
C16,-2.368,1.120,-0.316
H17,-0.814,-1.035,-0.178

Bonds of each atom but hydrogen, with their lengths:
C3: F6 1.334, F7 1.330, C11 1.519, F15 1.342
O5: C11 1.403, H12 0.964
F6: C3 1.334
F7: C3 1.330
C10: H4 1.086, O13 1.441, C14 1.500, C16 1.460
C11: H1 1.098, C3 1.519, O5 1.403, C14 1.523
O13: C10 1.441, C16 1.434
C14: H2 1.091, C10 1.500, C11 1.523, H17 1.090
F15: C3 1.342
C16: H8 1.080, H9 1.083, C10 1.460, O13 1.434

C11 [C@@H]: H1, C14, C3 clockwise seen from O5

SMILES: O[C@@H](C[C@@H]1CO1)C(F)(F)F

Atoms in the order of the SMILES: O5, C11, C14, C10, C16, O13, C3, F7, F6, F15


atom,x (Å),y (Å),z (Å)
H1,0.273,-1.582,0.346
H2,3.383,2.935,-1.854
C3,-0.158,-0.741,0.876
H4,4.266,2.032,-3.902
H5,-0.349,-2.973,2.503
C6,0.990,0.795,-0.722
H7,-0.257,2.640,0.825
H8,-3.486,-1.269,0.864
C9,0.949,-0.048,-1.835
C10,0.123,0.557,0.450
H11,3.637,0.685,-4.643
H12,-4.432,-2.725,0.494
H13,-1.688,2.230,2.787
C14,2.652,1.246,-2.960
C15,-1.252,1.395,2.256
H16,1.697,-0.488,-3.794
C17,1.761,0.171,-2.937
N18,3.431,1.501,-4.090
H19,1.951,2.533,0.096
C20,-1.522,0.093,2.669
H21,-4.192,-2.239,2.182
C22,-1.267,-2.393,2.407
C23,-3.732,-2.276,1.195
C24,1.879,1.872,-0.758
C25,-0.973,-0.985,1.979
S26,-2.267,-3.319,1.211
C27,2.697,2.096,-1.855
C28,-0.439,1.627,1.156
H29,-1.772,-2.403,3.374
H30,-2.157,-0.085,3.526
H31,0.254,-0.878,-1.849

Bonds of each atom but hydrogen, with their lengths:
C3: H1 1.083, C10 1.395, C25 1.393
C6: C9 1.397, C10 1.477, C24 1.397
C9: C6 1.397, C17 1.386, H31 1.083
C10: C3 1.395, C6 1.477, C28 1.400
C14: C17 1.396, N18 1.396, C27 1.395
C15: H13 1.081, C20 1.392, C28 1.387
C17: C9 1.386, C14 1.396, H16 1.083
N18: H4 1.007, H11 1.007, C14 1.396
C20: C15 1.392, C25 1.393, H30 1.081
C22: H5 1.090, C25 1.501, S26 1.813, H29 1.091
C23: H8 1.088, H12 1.088, H21 1.090, S26 1.798
C24: C6 1.397, H19 1.082, C27 1.387
C25: C3 1.393, C20 1.393, C22 1.501
S26: C22 1.813, C23 1.798
C27: H2 1.084, C14 1.395, C24 1.387
C28: H7 1.081, C10 1.400, C15 1.387

Aromatic bonds: C3:C10, C3:C25, C6:C9, C6:C24, C9:C17, C10:C28, C14:C17, C14:C27, C15:C20, C15:C28, C20:C25, C24:C27

SMILES: CSCc1cccc(-c2ccc(N)cc2)c1

Atoms in the order of the SMILES: C23, S26, C22, C25, C20, C15, C28, C10, C6, C24, C27, C14, N18, C17, C9, C3


atom,x (Å),y (Å),z (Å)
H1,1.635,3.571,1.233
H2,-0.953,4.858,1.458
C3,-1.234,-4.981,-1.484
H4,-1.168,-1.509,-0.633
C5,0.319,0.567,0.233
C6,0.295,-3.021,-0.627
H7,-1.842,-5.779,-1.826
C8,-0.133,-1.756,-0.431
C9,0.731,-0.702,0.035
Si10,-0.831,3.650,0.620
C11,1.200,1.616,0.697
H12,-0.718,0.819,0.034
H13,-1.021,4.043,-0.792
H14,1.767,-0.957,0.234
H15,2.225,1.311,0.892
H16,1.329,-3.272,-0.427
C17,-0.544,-4.069,-1.090
H18,-1.906,2.705,0.982
C19,0.850,2.904,0.890

Bonds of each atom but hydrogen, with their lengths:
C3: H7 1.060, C17 1.210
C5: C9 1.349, C11 1.446, H12 1.086
C6: C8 1.350, H16 1.083, C17 1.420
C8: H4 1.083, C6 1.350, C9 1.440
C9: C5 1.349, C8 1.440, H14 1.085
Si10: H2 1.475, H13 1.478, H18 1.476, C19 1.859
C11: C5 1.446, H15 1.087, C19 1.349
C17: C3 1.210, C6 1.420
C19: H1 1.086, Si10 1.859, C11 1.349

Double bonds: C5=C9, C6=C8, C11=C19
Triple bond: C3#C17

C6=C8 E: C17 and C9 on opposite sides
C9=C5 E: C8 and C11 on opposite sides
C11=C19 Z: C5 and Si10 on the same side

SMILES: C#C/C=C/C=C/C=C\[SiH3]

Atoms in the order of the SMILES: C3, C17, C6, C8, C9, C5, C11, C19, Si10


atom,x (Å),y (Å),z (Å)
H1,-0.664,2.861,0.099
O2,1.729,2.346,-0.643
H3,-1.511,2.116,-2.229
C4,-1.302,1.081,-1.949
C5,2.783,-1.328,-0.147
C6,0.983,1.586,-0.118
H7,0.654,-1.266,1.978
H8,-3.120,2.222,-0.198
S9,1.585,-2.596,0.275
C10,-0.440,1.815,0.300
H11,-0.303,0.831,-2.307
C12,-1.425,0.900,-0.442
H13,-0.516,1.646,1.376
H14,-2.011,0.439,-2.469
O15,0.434,-2.436,-0.558
N16,2.605,-0.070,-0.207
H17,-3.555,0.535,-0.461
C18,-2.841,1.193,0.033
C19,1.140,-2.236,1.940
H20,-2.939,1.051,1.109
H21,3.761,-1.704,-0.419
H22,2.032,-2.270,2.559
O23,1.312,0.266,0.189
H24,-1.175,-0.135,-0.200
O25,2.335,-3.814,0.262
H26,0.451,-3.030,2.226

Bonds of each atom but hydrogen, with their lengths:
O2: C6 1.187
C4: H3 1.092, H11 1.090, C12 1.523, H14 1.089
C5: S9 1.795, N16 1.272, H21 1.083
C6: O2 1.187, C10 1.501, O23 1.395
S9: C5 1.795, O15 1.430, C19 1.761, O25 1.430
C10: H1 1.088, C6 1.501, C12 1.536, H13 1.092
C12: C4 1.523, C10 1.536, C18 1.522, H24 1.092
O15: S9 1.430
N16: C5 1.272, O23 1.393
C18: H8 1.091, C12 1.522, H17 1.089, H20 1.090
C19: H7 1.086, S9 1.761, H22 1.086, H26 1.089
O23: C6 1.395, N16 1.393
O25: S9 1.430

Double bonds: O2=C6, C5=N16, S9=O15, S9=O25

N16=C5 Z: O23 and S9 on the same side

SMILES: CC(C)CC(=O)O/N=C\S(C)(=O)=O

Atoms in the order of the SMILES: C4, C12, C18, C10, C6, O2, O23, N16, C5, S9, C19, O15, O25


atom,x (Å),y (Å),z (Å)
H1,-0.016,-3.036,1.095
H2,-1.854,0.975,0.786
O3,1.545,-1.731,1.423
O4,-0.241,-1.416,-0.039
H5,-0.618,2.792,-2.916
C6,0.428,-0.507,-0.926
H7,0.824,-1.062,-1.786
C8,0.620,-2.333,0.554
H9,2.889,-0.793,3.412
C10,1.978,-0.244,3.180
H11,0.114,-0.432,2.188
H12,-0.565,2.168,0.613
H13,1.229,-2.847,-0.192
H14,-2.138,2.452,-0.135
C15,-1.396,1.686,0.097
H16,1.279,-0.047,-0.416
H17,0.422,1.491,-3.488
Si18,-0.816,0.812,-1.446
H19,0.910,2.468,-2.101
H20,-3.016,0.715,-2.582
C21,0.925,-1.086,2.513
H22,-2.707,-0.758,-1.658
F23,2.311,0.802,2.383
C24,0.057,1.998,-2.593
C25,-2.250,-0.012,-2.308
H26,-1.925,-0.514,-3.220
F27,1.468,0.268,4.329
H28,0.539,-1.813,3.234

Bonds of each atom but hydrogen, with their lengths:
O3: C8 1.405, C21 1.410
O4: C6 1.435, C8 1.391
C6: O4 1.435, H7 1.097, H16 1.094, Si18 1.886
C8: H1 1.092, O3 1.405, O4 1.391, H13 1.092
C10: H9 1.089, C21 1.504, F23 1.357, F27 1.357
C15: H2 1.091, H12 1.090, H14 1.091, Si18 1.866
Si18: C6 1.886, C15 1.866, C24 1.867, C25 1.865
C21: O3 1.410, C10 1.504, H11 1.091, H28 1.094
F23: C10 1.357
C24: H5 1.091, H17 1.091, Si18 1.867, H19 1.091
C25: Si18 1.865, H20 1.091, H22 1.090, H26 1.091
F27: C10 1.357

SMILES: C[Si](C)(C)COCOCC(F)F

Atoms in the order of the SMILES: C15, Si18, C25, C24, C6, O4, C8, O3, C21, C10, F27, F23


atom,x (Å),y (Å),z (Å)
C1,0.990,-1.188,-0.484
H2,0.063,-3.073,-0.890
C3,-0.238,-2.080,-0.550
H4,-2.503,-2.739,1.585
C5,-0.887,-2.245,0.795
H6,1.661,-1.538,0.300
O7,-2.172,-2.624,0.685
F8,1.652,-1.335,-1.700
H9,0.247,0.637,-2.343
H10,1.000,0.200,1.845
H11,-0.962,-1.692,-1.264
H12,-0.365,3.014,-1.985
Cl13,-0.438,4.583,0.374
C14,0.267,1.056,-1.347
C15,0.703,0.815,1.006
C16,-0.023,2.921,0.128
C17,0.361,2.146,1.213
O18,-0.340,-2.090,1.856
C19,0.657,0.261,-0.270
C20,-0.071,2.389,-1.154
H21,0.396,2.582,2.201

Bonds of each atom but hydrogen, with their lengths:
C1: C3 1.519, H6 1.090, F8 1.392, C19 1.502
C3: C1 1.519, H2 1.092, C5 1.502, H11 1.088
C5: C3 1.502, O7 1.344, O18 1.204
O7: H4 0.966, C5 1.344
F8: C1 1.392
Cl13: C16 1.731
C14: H9 1.081, C19 1.394, C20 1.389
C15: H10 1.082, C17 1.390, C19 1.392
C16: Cl13 1.731, C17 1.388, C20 1.389
C17: C15 1.390, C16 1.388, H21 1.080
O18: C5 1.204
C19: C1 1.502, C14 1.394, C15 1.392
C20: H12 1.081, C14 1.389, C16 1.389

Double bond: C5=O18
Aromatic bonds: C14:C19, C14:C20, C15:C17, C15:C19, C16:C17, C16:C20

C1 [C@@H]: H6, F8, C19 clockwise seen from C3

SMILES: O=C(O)C[C@@H](F)c1ccc(Cl)cc1

Atoms in the order of the SMILES: O18, C5, O7, C3, C1, F8, C19, C15, C17, C16, Cl13, C20, C14


atom,x (Å),y (Å),z (Å)
C1,1.373,0.503,0.872
H2,-2.218,1.708,-1.445
C3,1.069,-1.056,2.847
C4,-1.629,0.789,-1.511
C5,-1.525,0.465,-2.979
H6,-2.580,-0.061,-4.424
C7,1.816,-0.078,1.999
O8,1.763,-2.296,2.943
H9,1.942,-2.596,2.049
H10,1.001,-0.689,3.870
O11,-0.529,0.530,-3.649
H12,2.822,0.144,2.333
C13,-0.295,0.958,-0.864
C14,0.069,0.321,0.257
H15,2.040,1.181,0.353
O16,-2.723,0.103,-3.484
H17,0.401,1.632,-1.349
H18,-2.218,0.013,-1.023
H19,-0.635,-0.361,0.719
H20,0.053,-1.210,2.484

Bonds of each atom but hydrogen, with their lengths:
C1: C7 1.343, C14 1.453, H15 1.083
C3: C7 1.495, O8 1.424, H10 1.089, H20 1.090
C4: H2 1.094, C5 1.507, C13 1.492, H18 1.090
C5: C4 1.507, O11 1.202, O16 1.350
C7: C1 1.343, C3 1.495, H12 1.083
O8: C3 1.424, H9 0.960
O11: C5 1.202
C13: C4 1.492, C14 1.340, H17 1.083
C14: C1 1.453, C13 1.340, H19 1.084
O16: C5 1.350, H6 0.965

Double bonds: C1=C7, C5=O11, C13=C14

C13=C14 E: C4 and C1 on opposite sides
C1=C7 Z: C14 and C3 on the same side

SMILES: O=C(O)C/C=C/C=C\CO

Atoms in the order of the SMILES: O11, C5, O16, C4, C13, C14, C1, C7, C3, O8


atom,x (Å),y (Å),z (Å)
C1,-0.094,-1.420,-0.080
C2,1.395,2.658,-0.084
F3,-0.126,-1.521,-2.433
H4,-0.329,2.930,1.049
C5,0.386,-0.004,-0.037
H6,0.768,-2.094,-0.141
H7,1.012,0.310,-0.863
H8,-1.144,-2.623,1.012
F9,-1.349,-2.940,-1.359
C10,0.074,0.833,0.945
N11,2.077,2.943,-0.973
C12,-0.894,-1.677,-1.353
F13,-1.945,-0.875,-1.472
O14,-0.887,-1.700,1.044
H15,1.077,2.427,1.959
H16,-0.555,0.495,1.756
C17,0.533,2.262,1.028

Bonds of each atom but hydrogen, with their lengths:
C1: C5 1.496, H6 1.096, C12 1.525, O14 1.404
C2: N11 1.156, C17 1.462
F3: C12 1.334
C5: C1 1.496, H7 1.083, C10 1.327
F9: C12 1.342
C10: C5 1.327, H16 1.081, C17 1.503
N11: C2 1.156
C12: C1 1.525, F3 1.334, F9 1.342, F13 1.327
F13: C12 1.327
O14: C1 1.404, H8 0.959
C17: C2 1.462, H4 1.091, C10 1.503, H15 1.091

Double bond: C5=C10
Triple bond: C2#N11

C1 [C@@H]: H6, O14, C12 clockwise seen from C5
C10=C5 E: C17 and C1 on opposite sides

SMILES: N#CC/C=C/[C@@H](O)C(F)(F)F

Atoms in the order of the SMILES: N11, C2, C17, C10, C5, C1, O14, C12, F9, F13, F3